## Conformers, calculated (isolated molecules, atoms numbered as in the SMILES, hydrogens last, machine-learned potential, ±0.1 kcal/mol)

### C#CC/C=N/Cc1ccc(N)cc1

conformer: shape | energy above the lowest (kcal/mol)
1: C2-C3-C4-N5 130°; C4-N5-C6-C7 -117°; N5-C6-C7-C8 115°; C9-C10-N11-H22 27° | 0.00
2: C2-C3-C4-N5 128°; C4-N5-C6-C7 -119°; N5-C6-C7-C8 126°; C9-C10-N11-H22 27° | 0.01
3: C2-C3-C4-N5 130°; C4-N5-C6-C7 -120°; N5-C6-C7-C8 130°; C9-C10-N11-H22 28° | 0.03
4: C2-C3-C4-N5 127°; C4-N5-C6-C7 116°; N5-C6-C7-C8 131°; C9-C10-N11-H22 -155° | 0.10
5: C2-C3-C4-N5 -126°; C4-N5-C6-C7 -119°; N5-C6-C7-C8 -152°; C9-C10-N11-H22 -157° | 0.29

### C#CC/C=N/Cc1ccncc1

1: C2-C3-C4-N5 128°; C4-N5-C6-C7 -126°; N5-C6-C7-C8 -39° | 0.00
2: C2-C3-C4-N5 130°; C4-N5-C6-C7 125°; N5-C6-C7-C8 -153° | 0.04
3: C2-C3-C4-N5 128°; C4-N5-C6-C7 -124°; N5-C6-C7-C8 -179° | 0.05

### C#CCC/N=C/C#CC

1: C2-C3-C4-N5 68°; C3-C4-N5-C6 -112° | 0.00
2: C2-C3-C4-N5 -68°; C3-C4-N5-C6 112° | 0.00
3: C2-C3-C4-N5 -68°; C3-C4-N5-C6 111° | 0.00
4: C2-C3-C4-N5 177°; C3-C4-N5-C6 123° | 0.12
5: C2-C3-C4-N5 66°; C3-C4-N5-C6 124° | 1.68

### C#CCC/N=C\C#CC

1: C2-C3-C4-N5 -175°; C3-C4-N5-C6 -103° | 0.00
2: C2-C3-C4-N5 180°; C3-C4-N5-C6 180° | 0.09
3: C2-C3-C4-N5 -67°; C3-C4-N5-C6 114° | 0.11
4: C2-C3-C4-N5 -68°; C3-C4-N5-C6 116° | 0.12
5: C2-C3-C4-N5 -62°; C3-C4-N5-C6 -93° | 1.57